Distorted molecules: computed positions (Å), relaxed positions (Å), forces (eV/Å, ±0.009) and work on the way back, half of force times distance (eV); atoms in the order of the SMILES, hydrogens last

## C[S@@](=O)C[SiH2]c1ccc(C(F)(F)F)cc1

atom x y z x0 y0 z0 Fx Fy Fz work
C1 -2.17 -1.00 -1.57 -2.15 -1.02 -1.55 1.39 -0.81 0.11 0.02
S2 -2.46 -2.33 -0.33 -2.46 -2.30 -0.33 -1.43 1.85 -0.08 0.03
O3 -1.17 -2.90 0.00 -1.15 -2.94 -0.04 1.93 -1.21 0.18 0.04
C4 -2.76 -1.20 1.07 -2.76 -1.20 1.07 0.49 0.02 -0.34 0.00
Si5 -1.14 -0.88 2.03 -1.16 -0.87 2.03 -1.04 0.09 0.76 0.01
C6 0.12 -0.04 0.98 0.16 -0.04 1.01 0.50 0.22 -0.06 0.01
C7 0.21 1.37 0.95 0.23 1.36 0.97 0.26 -0.93 0.20 0.01
C8 1.22 1.98 0.23 1.19 2.01 0.21 -0.75 1.44 -0.36 0.04
C9 2.10 1.23 -0.54 2.10 1.26 -0.52 0.28 0.82 0.35 0.02
C10 3.13 1.92 -1.41 3.11 1.96 -1.39 -1.92 2.42 1.01 0.08
F11 3.44 3.18 -0.86 3.44 3.16 -0.91 -0.41 -1.85 -0.99 0.04
F12 4.21 1.25 -1.53 4.24 1.26 -1.51 1.98 -0.99 -0.21 0.02
F13 2.63 2.14 -2.64 2.64 2.15 -2.63 0.18 0.18 0.30 0.00
C14 2.04 -0.14 -0.47 2.06 -0.13 -0.49 1.09 -1.54 -1.31 0.02
C15 1.06 -0.80 0.27 1.10 -0.77 0.27 0.28 1.78 -0.02 0.03
H16 -1.37 -0.31 -1.22 -1.38 -0.34 -1.19 -0.59 -0.40 0.00 0.01
H17 -3.09 -0.50 -1.76 -3.08 -0.49 -1.75 -0.62 0.35 -0.22 0.00
H18 -1.78 -1.53 -2.45 -1.81 -1.53 -2.45 -0.35 0.29 0.28 0.01
H19 -3.43 -1.69 1.76 -3.46 -1.71 1.74 -0.47 -0.12 0.16 0.01
H20 -3.19 -0.28 0.69 -3.23 -0.28 0.73 -0.20 0.06 0.18 0.01
H21 -0.67 -2.15 2.66 -0.68 -2.11 2.66 -0.01 0.32 -0.16 0.01
H22 -1.55 0.10 3.14 -1.56 0.09 3.09 0.26 -0.59 -0.69 0.02
H23 -0.46 1.97 1.53 -0.47 1.95 1.55 -0.13 0.05 0.05 0.00
H24 1.22 3.07 0.20 1.23 3.09 0.19 0.32 -0.56 -0.01 0.00
H25 2.80 -0.69 -1.09 2.79 -0.70 -1.05 -0.95 0.34 0.86 0.02
H26 1.03 -1.85 0.29 1.05 -1.85 0.27 -0.09 -1.23 0.00 0.00

Sum of the work: 0.44 eV. Energy above the relaxed shape: 0.46 eV

## O[C@@H]([SiH3])CC1CCC1

atom x y z x0 y0 z0 Fx Fy Fz work
O1 -1.10 0.91 1.90 -1.09 0.90 1.92 -0.96 -0.98 2.64 0.03
C2 -1.26 -0.22 1.02 -1.24 -0.22 1.02 1.95 -0.25 0.04 0.02
Si3 -3.03 -0.75 0.95 -3.05 -0.73 0.91 -0.82 0.26 -1.02 0.03
C4 -0.68 0.24 -0.34 -0.69 0.23 -0.33 -1.36 -0.01 0.28 0.01
C5 0.76 0.54 -0.27 0.79 0.55 -0.28 1.70 1.37 0.25 0.03
C6 1.77 -0.61 -0.06 1.79 -0.61 -0.05 0.69 1.16 0.66 0.01
C7 2.75 0.09 -1.03 2.74 0.08 -1.05 -0.85 -0.84 -1.37 0.02
C8 1.53 0.86 -1.62 1.52 0.85 -1.61 -0.12 -0.41 1.31 0.01
H9 -1.40 0.61 2.84 -1.39 0.62 2.79 0.82 0.88 -2.54 0.07
H10 -0.59 -1.07 1.38 -0.63 -1.06 1.37 -0.78 0.79 -0.33 0.02
H11 -3.19 -1.97 0.14 -3.19 -1.99 0.15 0.05 -0.10 0.10 0.00
H12 -3.84 0.31 0.27 -3.84 0.34 0.26 0.21 -0.20 0.24 0.00
H13 -3.53 -0.94 2.29 -3.56 -0.94 2.29 -0.19 -0.14 0.58 0.00
H14 -0.87 -0.55 -1.07 -0.86 -0.56 -1.06 0.12 -0.22 -0.10 0.00
H15 -1.26 1.10 -0.69 -1.25 1.11 -0.66 0.20 -0.11 0.22 0.00
H16 1.01 1.37 0.48 0.97 1.35 0.44 -0.54 -1.05 -0.99 0.04
H17 2.15 -0.76 0.97 2.14 -0.78 0.96 -0.27 -0.20 -0.32 0.00
H18 1.40 -1.52 -0.48 1.39 -1.54 -0.46 -0.27 -0.87 -0.22 0.01
H19 3.27 -0.56 -1.76 3.30 -0.55 -1.73 -0.06 0.49 0.65 0.01
H20 3.41 0.77 -0.54 3.43 0.75 -0.54 0.64 0.35 0.43 0.00
H21 1.07 0.28 -2.41 1.06 0.30 -2.43 -0.14 -0.06 -0.43 0.00
H22 1.65 1.90 -1.91 1.66 1.89 -1.90 -0.02 0.14 -0.11 0.00

Sum of the work: 0.33 eV. Energy above the relaxed shape: 0.34 eV

## COOCCCCC(C)=O

atom x y z x0 y0 z0 Fx Fy Fz work
C1 3.00 -1.20 0.85 3.00 -1.20 0.85 0.02 0.01 0.01 0.00
O2 2.37 -0.44 -0.16 2.37 -0.44 -0.16 0.00 0.00 0.00 0.00
O3 1.05 -0.13 0.37 1.05 -0.13 0.37 0.00 0.00 0.01 0.00
C4 1.00 1.28 0.53 1.00 1.28 0.53 0.01 -0.04 -0.02 0.00
C5 -0.43 1.62 0.93 -0.43 1.62 0.93 0.01 -0.08 -0.02 0.00
C6 -1.42 1.67 -0.23 -1.42 1.67 -0.23 -0.73 0.61 0.73 0.00
C7 -1.53 0.45 -1.06 -1.43 0.44 -1.11 4.28 -0.87 -2.27 0.28
C8 -1.80 -0.84 -0.38 -1.80 -0.84 -0.38 -0.79 -0.09 0.43 0.00
C9 -1.35 -2.12 -1.01 -1.35 -2.12 -1.01 0.10 0.14 -0.04 0.00
O10 -2.42 -0.81 0.66 -2.42 -0.81 0.66 -0.06 -0.37 0.46 0.00
H11 3.11 -0.63 1.77 3.11 -0.63 1.77 -0.01 -0.01 -0.02 0.00
H12 3.98 -1.44 0.44 3.98 -1.44 0.44 0.00 0.00 0.00 0.00
H13 2.44 -2.12 1.04 2.44 -2.12 1.04 -0.01 -0.01 0.00 0.00
H14 1.72 1.58 1.29 1.72 1.58 1.29 -0.01 0.00 0.00 0.00
H15 1.27 1.76 -0.42 1.27 1.76 -0.42 0.00 0.01 -0.01 0.00
H16 -0.41 2.59 1.43 -0.41 2.59 1.43 -0.02 -0.02 -0.04 0.00
H17 -0.76 0.88 1.67 -0.76 0.88 1.67 0.00 0.01 0.00 0.00
H18 -2.42 1.83 0.18 -2.42 1.83 0.18 0.01 0.33 0.24 0.00
H19 -1.19 2.54 -0.85 -1.19 2.54 -0.85 -0.01 -0.13 -0.07 0.00
H20 -0.47 0.29 -1.61 -0.47 0.29 -1.61 -2.01 0.29 1.00 0.00
H21 -2.17 0.56 -1.91 -2.17 0.56 -1.91 -0.80 0.16 -0.40 0.00
H22 -0.26 -2.17 -0.95 -0.26 -2.17 -0.95 0.01 -0.02 -0.02 0.00
H23 -1.78 -2.97 -0.49 -1.78 -2.97 -0.49 -0.01 0.06 0.01 0.00
H24 -1.62 -2.14 -2.07 -1.62 -2.14 -2.07 0.01 0.01 0.00 0.00

Sum of the work: 0.28 eV. Energy above the relaxed shape: 0.29 eV